Bond dissociation enthalpy by substituent (calculated, gas phase, 298.15 K, machine-learned potential, ±0.6 kcal/mol):

| substituent | molecule | product | bond dissociation enthalpy (kcal/mol) |
| --- | --- | --- | --- |
| 4-chlorophenyl | C#CCC(=O)CC(=O)c1ccc(Cl)cc1 | C#CCC([CH2])=O + O=[C]c1ccc(Cl)cc1 | 77.8 |
| fluoromethyl | C#CCC(=O)CC(=O)CF | C#CCC([CH2])=O + O=[C]CF | 78.5 |
| formyl | C#CCC(=O)CC(=O)C=O | C#CCC([CH2])=O + O=[C]C=O | 76.3 |
| hydroxy | C#CCC(=O)CC(=O)O | C#CCC([CH2])=O + O=[C]O | 85.3 |
| allyl | C#CCC(=O)CC(=O)CC=C | C#CCC([CH2])=O + C=CC[C]=O | 77.3 |
| H | C#CCC(=O)CC=O | C#CCC([CH2])=O + [CH]=O | 76.2 |